Computed bond dissociation enthalpies (gas phase, 298.15 K, some bonds left out, machine-learned potential, ±2 kJ/mol)

CS(=O)(=O)c1nc([N+](=O)[O-])cs1

bond	radicals formed	bond dissociation enthalpy (kJ/mol)
C-H	CS(=O)(=O)c1nc([N+](=O)[O-])[c]s1 + [H]	506.3
C-H	[CH2]S(=O)(=O)c1nc([N+](=O)[O-])cs1 + [H]	439.3
C-S	C[S](=O)=O + O=[N+]([O-])c1cs[c]n1	324.3
C-S	[CH3] + O=[N+]([O-])c1csc([S](=O)=O)n1	313.9
C-N	CS(=O)(=O)c1n[c]cs1 + O=[N+][O-]	292.3

CC(C)c1cccc(NCBr)c1

bond	radicals formed	bond dissociation enthalpy (kJ/mol)
C-H	CC(C)c1cc[c]c(NCBr)c1 + [H]	475.2
C-H	CC(C)c1[c]ccc(NCBr)c1 + [H]	473.9
C-H	CC(C)c1c[c]cc(NCBr)c1 + [H]	471.1
C-H	CC(C)c1[c]c(NCBr)ccc1 + [H]	469.0
C-N	CC(C)c1c[c]ccc1 + [NH]CBr	434.7
C-H	[CH2]C(C)c1cccc(NCBr)c1 + [H]	424.7
C-C	C[CH]C + BrCNc1c[c]ccc1	423.8
C-H	CC(C)c1cccc(N[CH]Br)c1 + [H]	403.4
N-H	CC(C)c1cccc([N]CBr)c1 + [H]	383.6
C-H	C[C](C)c1cccc(NCBr)c1 + [H]	363.6
C-N	CC(C)c1cccc([NH])c1 + [CH2]Br	320.7
C-C	[CH3] + C[CH]c1cccc(NCBr)c1	320.4
C-Br	[CH2]Nc1cccc(C(C)C)c1 + [Br]	275.4

CCCNC(=O)C(N)Cl

bond	radicals formed	bond dissociation enthalpy (kJ/mol)
N-H	CCC[N]C(=O)C(N)Cl + [H]	451.7
N-H	CCCNC(=O)C([NH])Cl + [H]	436.5
C-H	[CH2]CCNC(=O)C(N)Cl + [H]	427.7
C-N	CCC[NH] + NC(Cl)[C]=O	420.6
C-H	C[CH]CNC(=O)C(N)Cl + [H]	414.8
C-N	[CH2]CC + [NH]C(=O)C(N)Cl	411.6
C-H	CC[CH]NC(=O)C(N)Cl + [H]	393.4
C-C	[CH3] + [CH2]CNC(=O)C(N)Cl	379.9
C-H	CCCNC(=O)[C](N)Cl + [H]	356.7
C-N	CCCNC(=O)[CH]Cl + [NH2]	351.3
C-C	[CH2]C + [CH2]NC(=O)C(N)Cl	350.6
C-C	CCCN[C]=O + N[CH]Cl	349.1
C-Cl	CCCNC(=O)[CH]N + [Cl]	312.1

CS(=O)(=O)c1cccc2cc(C(N)=O)[nH]c12

bond	radicals formed	bond dissociation enthalpy (kJ/mol)
C-H	CS(=O)(=O)c1cccc2[c]c(C(N)=O)[nH]c12 + [H]	499.3
C-H	CS(=O)(=O)c1[c]ccc2cc(C(N)=O)[nH]c12 + [H]	480.2
C-H	CS(=O)(=O)c1c[c]cc2cc(C(N)=O)[nH]c12 + [H]	475.6
C-H	CS(=O)(=O)c1cc[c]c2cc(C(N)=O)[nH]c12 + [H]	473.9
N-H	CS(=O)(=O)c1cccc2cc(C([NH])=O)[nH]c12 + [H]	464.8
C-C	CS(=O)(=O)c1cccc2c[c][nH]c12 + N[C]=O	457.4
C-H	[CH2]S(=O)(=O)c1cccc2cc(C(N)=O)[nH]c12 + [H]	435.6
C-N	CS(=O)(=O)c1cccc2cc([C]=O)[nH]c12 + [NH2]	418.9
N-H	CS(=O)(=O)c1cccc2c1[N]C(C(N)=O)=C2 + [H]	403.6
C-S	[CH3] + NC(=O)c1cc2cccc([S](=O)=O)c2[nH]1	302.6

CC1CC(N)C(=O)O1

bond	radicals formed	bond dissociation enthalpy (kJ/mol)
C-H	[CH2]C1CC(N)C(=O)O1 + [H]	431.5
N-H	CC1CC([NH])C(=O)O1 + [H]	421.0
C-H	CC1[CH]C(N)C(=O)O1 + [H]	419.9
C-H	C[C]1CC(N)C(=O)O1 + [H]	402.1
C-C	[CH3] + NC1C[CH]OC1=O	378.5
C-N	CC1C[CH]C(=O)O1 + [NH2]	342.5
C-H	CC1C[C](N)C(=O)O1 + [H]	340.1

N#Cc1nc2ccc([N+](=O)[O-])cc2[nH]1

bond	radicals formed	bond dissociation enthalpy (kJ/mol)
C-C	[C]#N + O=[N+]([O-])c1ccc2n[c][nH]c2c1	550.3
C-H	N#Cc1nc2ccc([N+](=O)[O-])[c]c2[nH]1 + [H]	488.6
C-H	N#Cc1nc2c[c]c([N+](=O)[O-])cc2[nH]1 + [H]	485.5
C-H	N#Cc1nc2[c]cc([N+](=O)[O-])cc2[nH]1 + [H]	484.9
N-H	N#CC1=Nc2ccc([N+](=O)[O-])cc2[N]1 + [H]	431.3
C-N	N#Cc1nc2cc[c]cc2[nH]1 + O=[N+][O-]	305.5

C=Cc1cccc(NC(=O)CC2CC2)c1

bond	radicals formed	bond dissociation enthalpy (kJ/mol)
C-C	[CH]=C + O=C(CC1CC1)Nc1c[c]ccc1	485.5
C-H	C=Cc1cc[c]c(NC(=O)CC2CC2)c1 + [H]	474.1
C-H	C=Cc1[c]ccc(NC(=O)CC2CC2)c1 + [H]	473.2
C-H	C=Cc1c[c]cc(NC(=O)CC2CC2)c1 + [H]	471.9
C-H	C=Cc1[c]c(NC(=O)CC2CC2)ccc1 + [H]	470.8
C-H	[CH]=Cc1cccc(NC(=O)CC2CC2)c1 + [H]	466.5
C-N	C=Cc1c[c]ccc1 + [NH]C(=O)CC1CC1	465.5
C-H	C=Cc1cccc(NC(=O)CC2[CH]C2)c1 + [H]	455.8
C-H	C=Cc1cccc(NC(=O)C[C]2CC2)c1 + [H]	444.5
C-H	C=[C]c1cccc(NC(=O)CC2CC2)c1 + [H]	434.2
N-H	C=Cc1cccc([N]C(=O)CC2CC2)c1 + [H]	407.6
C-C	[CH2]C(=O)Nc1cccc(C=C)c1 + [CH]1CC1	400.5
C-H	C=Cc1cccc(NC(=O)[CH]C2CC2)c1 + [H]	382.0
C-C	C=Cc1cccc(N[C]=O)c1 + [CH2]C1CC1	357.2
C-N	C=Cc1cccc([NH])c1 + O=[C]CC1CC1	353.5

CP(C)C1SC1S(=O)(=O)Nc1n[nH]c(NN)c1OC(F)(F)F

bond	radicals formed	bond dissociation enthalpy (kJ/mol)
C-F	CP(C)C1SC1S(=O)(=O)Nc1n[nH]c(NN)c1O[C](F)F + [F]	540.5
C-O	CP(C)C1SC1S(=O)(=O)Nc1[c]c(NN)[nH]n1 + [O]C(F)(F)F	477.3
C-N	CP(C)C1SC1S([NH])(=O)=O + NNc1[nH]n[c]c1OC(F)(F)F	461.2
C-H	CP(C)C1S[C]1S(=O)(=O)Nc1n[nH]c(NN)c1OC(F)(F)F + [H]	419.8
C-H	[CH2]P(C)C1SC1S(=O)(=O)Nc1n[nH]c(NN)c1OC(F)(F)F + [H]	417.4
C-H	CP(C)[C]1SC1S(=O)(=O)Nc1n[nH]c(NN)c1OC(F)(F)F + [H]	398.5
N-H	CP(C)C1SC1S(=O)(=O)NC1=N[N]C(NN)=C1OC(F)(F)F + [H]	392.7
C-N	CP(C)C1SC1S(=O)(=O)Nc1n[nH][c]c1OC(F)(F)F + [NH]N	391.0
N-H	CP(C)C1SC1S(=O)(=O)[N]c1n[nH]c(NN)c1OC(F)(F)F + [H]	390.5
N-H	CP(C)C1SC1S(=O)(=O)Nc1n[nH]c(N[NH])c1OC(F)(F)F + [H]	341.9
N-H	CP(C)C1SC1S(=O)(=O)Nc1n[nH]c([N]N)c1OC(F)(F)F + [H]	326.9
C-P	C[P]C + NNc1[nH]nc(NS(=O)(=O)C2[CH]S2)c1OC(F)(F)F	323.7
C-P	[CH3] + C[P]C1SC1S(=O)(=O)Nc1n[nH]c(NN)c1OC(F)(F)F	312.7
C-S	CP(C)C1[CH]S1 + NNc1[nH]nc(N[S](=O)=O)c1OC(F)(F)F	308.6
C-O	CP(C)C1SC1S(=O)(=O)Nc1n[nH]c(NN)c1[O] + F[C](F)F	288.0
N-S	CP(C)C1SC1[S](=O)=O + [NH]c1n[nH]c(NN)c1OC(F)(F)F	259.5
N-N	CP(C)C1SC1S(=O)(=O)Nc1n[nH]c([NH])c1OC(F)(F)F + [NH2]	211.4